## Computed reaction enthalpies from bond strengths (gas phase, 298.15 K, bond dissociation enthalpies in kJ/mol, machine-learned potential, ±2 kJ/mol)

NCC(C(=O)O)C(=O)O + BrBr (bromine) -> NCBr + O=C(O)C(Br)C(=O)O: ΔH 5.6 kJ/mol
  broken: C-C in NCC(C(=O)O)C(=O)O 330.8, Br-Br in BrBr (bromine) 192.5
  formed: C-Br in NCBr 285.1, C-Br in O=C(O)C(Br)C(=O)O 232.6

O=C(O)C(Cl)C(=O)O + [H][H] (hydrogen) -> O=C(O)CC(=O)O (malonic acid) + Cl (hydrogen chloride): ΔH -101.6 kJ/mol
  broken: C-Cl in O=C(O)C(Cl)C(=O)O 284.5, H-H in [H][H] (hydrogen) 435.4
  formed: C-H in O=C(O)CC(=O)O (malonic acid) 390.4, Cl-H in Cl (hydrogen chloride) 431.1

O=C1C=CC(=O)C=C1 + Cl (hydrogen chloride) -> O=C1C=CC(=O)C(Cl)=C1 + [H][H] (hydrogen): ΔH 69.7 kJ/mol
  broken: C-H in O=C1C=CC(=O)C=C1 472.7, Cl-H in Cl (hydrogen chloride) 431.1
  formed: C-Cl in O=C1C=CC(=O)C(Cl)=C1 398.7, H-H in [H][H] (hydrogen) 435.4